Heats of reaction (calculated, isolated molecules, 298.15 K, machine-learned potential, ±0.9 kcal/mol):

reaction: type; heat of reaction (kcal/mol)
- COc1ccc(COP(C)(=O)OC)cc1 + ClCl ⇌ COc1ccc(COP(C)(=O)OC)c(Cl)c1 + Cl: chlorination of the aromatic ring; -29.5